## Conformers of CC[C@H]1N[C@@H](Br)C[C@H]([P@@](C)CNC(C)=O)N1, calculated (isolated molecules, atoms numbered as in the SMILES, hydrogens last, ±0.004 eV)

conformer,shape,relative energy (eV)
1,C1-C2-C3-N4 65°; C7-C8-P9-C10 73°; C8-P9-C11-N12 -50°; P9-C11-N12-C13 104°; C11-N12-C13-C14 180°; C2 on C3 equatorial; Br6 on C5 equatorial; P9 on C8 axial; hydrogen bond N16-H···O15 2.07 Å,0.000
2,C1-C2-C3-N4 54°; C7-C8-P9-C10 -50°; C8-P9-C11-N12 59°; P9-C11-N12-C13 -123°; C11-N12-C13-C14 176°; C2 on C3 axial; Br6 on C5 axial; P9 on C8 equatorial,0.037
3,C1-C2-C3-N4 172°; C7-C8-P9-C10 -50°; C8-P9-C11-N12 59°; P9-C11-N12-C13 -122°; C11-N12-C13-C14 176°; C2 on C3 axial; Br6 on C5 axial; P9 on C8 equatorial,0.057
4,C1-C2-C3-N4 55°; C7-C8-P9-C10 -29°; C8-P9-C11-N12 80°; P9-C11-N12-C13 -138°; C11-N12-C13-C14 5°; C2 on C3 axial; Br6 on C5 axial; P9 on C8 equatorial,0.175
5,C1-C2-C3-N4 -56°; C7-C8-P9-C10 -166°; C8-P9-C11-N12 -50°; P9-C11-N12-C13 -154°; C11-N12-C13-C14 179°; hydrogen bond N12-H···N16 2.03 Å,0.257